# Effects of one substituent, computed (gas phase, 298.15 K, machine-learned potential, ±0.6 kcal/mol)

## Bond dissociation enthalpy

{"substituent": "dimethylamino", "molecule": "CN(C)c1nc2ccc(F)cc2[nH]1", "product": "CN(C)C1=Nc2ccc(F)cc2[N]1 + [H]", "bond_dissociation_enthalpy_kcal_per_mol": 81.9}
{"substituent": "mercapto", "molecule": "Fc1ccc2nc(S)[nH]c2c1", "product": "Fc1ccc2c(c1)[N]C(S)=N2 + [H]", "bond_dissociation_enthalpy_kcal_per_mol": 92.5}
{"substituent": "chloro", "molecule": "Fc1ccc2nc(Cl)[nH]c2c1", "product": "Fc1ccc2c(c1)[N]C(Cl)=N2 + [H]", "bond_dissociation_enthalpy_kcal_per_mol": 96.3}
{"substituent": "bromo", "molecule": "Fc1ccc2nc(Br)[nH]c2c1", "product": "Fc1ccc2c(c1)[N]C(Br)=N2 + [H]", "bond_dissociation_enthalpy_kcal_per_mol": 96.8}
{"substituent": "ethyl", "molecule": "CCc1nc2ccc(F)cc2[nH]1", "product": "CCC1=Nc2ccc(F)cc2[N]1 + [H]", "bond_dissociation_enthalpy_kcal_per_mol": 96.8}
{"substituent": "tert-butyl", "molecule": "CC(C)(C)c1nc2ccc(F)cc2[nH]1", "product": "CC(C)(C)C1=Nc2ccc(F)cc2[N]1 + [H]", "bond_dissociation_enthalpy_kcal_per_mol": 98.8}
{"substituent": "methylsulfonyl", "molecule": "CS(=O)(=O)c1nc2ccc(F)cc2[nH]1", "product": "CS(=O)(=O)C1=Nc2ccc(F)cc2[N]1 + [H]", "bond_dissociation_enthalpy_kcal_per_mol": 104.3}
{"substituent": "carbamoyl", "molecule": "NC(=O)c1nc2ccc(F)cc2[nH]1", "product": "NC(=O)C1=Nc2ccc(F)cc2[N]1 + [H]", "bond_dissociation_enthalpy_kcal_per_mol": 105.5}

{"substituent": "fluoro", "molecule": "CC(=O)Nc1cccc(C(=O)NCF)c1", "product": "CC(=O)Nc1[c]c(C(=O)NCF)ccc1 + [H]", "bond_dissociation_enthalpy_kcal_per_mol": 109.8}
{"substituent": "dimethylamino", "molecule": "CC(=O)Nc1cccc(C(=O)NCN(C)C)c1", "product": "CC(=O)Nc1[c]c(C(=O)NCN(C)C)ccc1 + [H]", "bond_dissociation_enthalpy_kcal_per_mol": 109.8}
{"substituent": "ethyl", "molecule": "CCCNC(=O)c1cccc(NC(C)=O)c1", "product": "CCCNC(=O)c1[c]c(NC(C)=O)ccc1 + [H]", "bond_dissociation_enthalpy_kcal_per_mol": 110.0}
{"substituent": "H", "molecule": "CNC(=O)c1cccc(NC(C)=O)c1", "product": "CNC(=O)c1[c]c(NC(C)=O)ccc1 + [H]", "bond_dissociation_enthalpy_kcal_per_mol": 110.1}
{"substituent": "cyclopropyl", "molecule": "CC(=O)Nc1cccc(C(=O)NCC2CC2)c1", "product": "CC(=O)Nc1[c]c(C(=O)NCC2CC2)ccc1 + [H]", "bond_dissociation_enthalpy_kcal_per_mol": 110.1}
{"substituent": "methylsulfonyl", "molecule": "CC(=O)Nc1cccc(C(=O)NCS(C)(=O)=O)c1", "product": "CC(=O)Nc1[c]c(C(=O)NCS(C)(=O)=O)ccc1 + [H]", "bond_dissociation_enthalpy_kcal_per_mol": 110.3}
{"substituent": "carboxy", "molecule": "CC(=O)Nc1cccc(C(=O)NCC(=O)O)c1", "product": "CC(=O)Nc1[c]c(C(=O)NCC(=O)O)ccc1 + [H]", "bond_dissociation_enthalpy_kcal_per_mol": 110.4}
{"substituent": "hydroxymethyl", "molecule": "CC(=O)Nc1cccc(C(=O)NCCO)c1", "product": "CC(=O)Nc1[c]c(C(=O)NCCO)ccc1 + [H]", "bond_dissociation_enthalpy_kcal_per_mol": 110.9}

## Deprotonation enthalpy

{"substituent": "chloro", "molecule": "COC(=O)C(C)CCCl", "product": "COC(=O)[C-](C)CCCl", "deprotonation_enthalpy_kcal_per_mol": 364.4}
{"substituent": "mercapto", "molecule": "COC(=O)C(C)CCS", "product": "COC(=O)[C-](C)CCS", "deprotonation_enthalpy_kcal_per_mol": 364.7}
{"substituent": "trifluoromethyl", "molecule": "COC(=O)C(C)CCC(F)(F)F", "product": "COC(=O)[C-](C)CCC(F)(F)F", "deprotonation_enthalpy_kcal_per_mol": 366.5}
{"substituent": "acetyl", "molecule": "COC(=O)C(C)CCC(C)=O", "product": "COC(=O)[C-](C)CCC(C)=O", "deprotonation_enthalpy_kcal_per_mol": 367.3}
{"substituent": "methoxycarbonyl", "molecule": "COC(=O)CCC(C)C(=O)OC", "product": "COC(=O)CC[C-](C)C(=O)OC", "deprotonation_enthalpy_kcal_per_mol": 369.1}
{"substituent": "methoxy", "molecule": "COCCC(C)C(=O)OC", "product": "COCC[C-](C)C(=O)OC", "deprotonation_enthalpy_kcal_per_mol": 370.8}
{"substituent": "tert-butyl", "molecule": "COC(=O)C(C)CCC(C)(C)C", "product": "COC(=O)[C-](C)CCC(C)(C)C", "deprotonation_enthalpy_kcal_per_mol": 372.1}
{"substituent": "H", "molecule": "CCC(C)C(=O)OC", "product": "CC[C-](C)C(=O)OC", "deprotonation_enthalpy_kcal_per_mol": 373.4}